Computed interaction energies (gas phase, molecules kept rigid in the shapes that they have in contact, zero with the same shapes far apart, ±0.004 eV)

Nc1cncs1 and pyrrole, c1cc[nH]c1, N···H:

distance (Å): energy (eV)
- 1.61: -0.133
- 1.81: -0.292
- 2.01: -0.328
- 2.21: -0.309
- 2.41: -0.271
- 2.71: -0.211
- 3.01: -0.160
- 3.51: -0.101
- 4.01: -0.066
- 5.01: -0.032
- 6.01: -0.018
- 8.01: -0.008

N=C(N)CCN and tetrahydrofuran, C1CCOC1, H···O:

- 1.73: -0.118
- 1.93: -0.248
- 2.13: -0.277
- 2.33: -0.261
- 2.53: -0.229
- 2.83: -0.177
- 3.13: -0.132
- 3.63: -0.081
- 4.13: -0.050
- 5.13: -0.022
- 6.13: -0.011
- 8.13: -0.003

O=C(O)CNCl and benzene, c1ccccc1, H···C:

- 2.02: -0.144
- 2.22: -0.232
- 2.42: -0.253
- 2.62: -0.240
- 2.82: -0.214
- 3.12: -0.170
- 3.42: -0.131
- 3.92: -0.083
- 4.42: -0.052
- 5.42: -0.021
- 6.42: -0.009
- 8.42: -0.002

CP(C)CCl and acetamide, CC(N)=O, P···C:

- 3.11: -0.132
- 3.31: -0.223
- 3.51: -0.245
- 3.71: -0.232
- 3.91: -0.205
- 4.21: -0.161
- 4.51: -0.122
- 5.01: -0.075
- 5.51: -0.047
- 6.51: -0.019
- 7.51: -0.009
- 9.51: -0.003

N#CCSCBr and OC=O, Br···H:

- 2.10: -0.112
- 2.30: -0.267
- 2.50: -0.301
- 2.70: -0.283
- 2.90: -0.246
- 3.20: -0.188
- 3.50: -0.139
- 4.00: -0.083
- 4.50: -0.051
- 5.50: -0.020
- 6.50: -0.008
- 8.50: -0.002

chlorobenzene, Clc1ccccc1 and hydrogen, [H][H], C···H:

- 2.63: -0.019
- 2.83: -0.037
- 3.03: -0.041
- 3.23: -0.039
- 3.43: -0.035
- 3.73: -0.027
- 4.03: -0.020
- 4.53: -0.012
- 5.03: -0.007
- 6.03: -0.002
- 7.03: -0.001
- 9.03: 0.000